**Calculated conformers (isolated molecules, atoms numbered as in the SMILES, hydrogens last, ±0.1 kcal/mol)**

O/N=C/[C@H]1CCC[C@@]23CCC[C@H]2OCS[C@@H]3CC1:

conformer: shape | relative energy (kcal/mol)
1: H19-O1-N2-C3 179°; N2-C3-C4-C5 -9° | 0.00
2: H19-O1-N2-C3 179°; N2-C3-C4-C5 -12° | 0.00
3: H19-O1-N2-C3 180°; N2-C3-C4-C5 116° | 0.18
4: H19-O1-N2-C3 -179°; N2-C3-C4-C5 -139° | 0.67

O/N=C/[C@H]1CCC[C@H]2CC[C@H]2C1:

1: H13-O1-N2-C3 -180°; N2-C3-C4-C5 117° | 0.00
2: H13-O1-N2-C3 179°; N2-C3-C4-C5 -124° | 0.25
3: H13-O1-N2-C3 179°; N2-C3-C4-C5 -121° | 0.28
4: H13-O1-N2-C3 -180°; N2-C3-C4-C5 115° | 2.16
5: H13-O1-N2-C3 -180°; N2-C3-C4-C5 114° | 2.17

O/N=C/[C@H]1CCC[C@H]2CC[C@@H]2C1:

1: H13-O1-N2-C3 -180°; N2-C3-C4-C5 120° | 0.00
2: H13-O1-N2-C3 -180°; N2-C3-C4-C5 -125° | 0.50
3: H13-O1-N2-C3 180°; N2-C3-C4-C5 -132° | 0.68
4: H13-O1-N2-C3 -179°; N2-C3-C4-C5 107° | 1.61

O/N=C\[C@H]1CCC[C@H]2CC[C@@H]2C1:

1: H13-O1-N2-C3 178°; N2-C3-C4-C5 76° | 0.00
2: H13-O1-N2-C3 -179°; N2-C3-C4-C5 149° | 0.14
3: H13-O1-N2-C3 178°; N2-C3-C4-C5 76° | 1.04
4: H13-O1-N2-C3 180°; N2-C3-C4-C5 -57° | 1.62

O/N=C/[C@H]1CCC[C@@H]2CCCC[C@H]21:

1: H14-O1-N2-C3 180°; N2-C3-C4-C5 116°; C3 on C4 axial; C9 on C8 equatorial; C12 on C13 equatorial; C7 on C8 equatorial; C4 on C13 equatorial | 0.00
2: H14-O1-N2-C3 180°; N2-C3-C4-C5 2°; C3 on C4 axial; C9 on C8 equatorial; C12 on C13 equatorial; C7 on C8 equatorial; C4 on C13 equatorial | 0.78
3: H14-O1-N2-C3 -180°; N2-C3-C4-C5 111° | 6.86
4: H14-O1-N2-C3 -180°; N2-C3-C4-C5 5° | 6.93

O/N=C\[C@H]1CCC[C@H]2CCCC[C@H]21:

1: H14-O1-N2-C3 -178°; N2-C3-C4-C5 155°; C3 on C4 equatorial; C9 on C8 equatorial; C12 on C13 axial; C7 on C8 axial; C4 on C13 equatorial | 0.00
2: H14-O1-N2-C3 179°; N2-C3-C4-C5 -35°; C3 on C4 equatorial; C9 on C8 equatorial; C12 on C13 axial; C7 on C8 axial; C4 on C13 equatorial | 2.98
3: H14-O1-N2-C3 -178°; N2-C3-C4-C5 153° | 5.92